## Bond dissociation enthalpies (calculated, gas phase, 298.15 K, some bonds left out, machine-learned potential, ±2 kJ/mol)

### C=CC(=C)C(=O)OC

bond: radicals formed; bond dissociation enthalpy (kJ/mol)
- C-O: C=CC(=C)C([O])=O + [CH3]; 363
- C-C: C=[C]C=C + CO[C]=O; 389
- C-O: C=CC(=C)[C]=O + C[O]; 411
- C-H: [CH2]OC(=O)C(=C)C=C + [H]; 415
- C-H: C=[C]C(=C)C(=O)OC + [H]; 420
- C-H: [CH]=CC(=C)C(=O)OC + [H]; 465
- C-H: [CH]=C(C=C)C(=O)OC + [H]; 470
- C-C: [CH]=C + C=[C]C(=O)OC; 478

### O=C(OCCO)C(O)S

- C-S: O=C([CH]O)OCCO + [SH]; 245
- C-H: O=C(OCCO)[C](O)S + [H]; 340
- C-O: O=C([CH]S)OCCO + [OH]; 341
- C-C: O=[C]OCCO + O[CH]S; 356
- C-C: [CH2]OC(=O)C(O)S + [CH2]O; 366
- S-H: O=C(OCCO)C(O)[S] + [H]; 367
- C-H: O=C(OC[CH]O)C(O)S + [H]; 385
- C-O: [CH2]COC(=O)C(O)S + [OH]; 398
- C-H: O=C(O[CH]CO)C(O)S + [H]; 418
- C-O: O=[C]C(O)S + [O]CCO; 422
- O-H: [O]CCOC(=O)C(O)S + [H]; 447
- O-H: [O]C(S)C(=O)OCCO + [H]; 448

### C=C(C)C(C)OO

- O-O: C=C(C)C(C)[O] + [OH]; 190
- C-O: C=C(C)[CH]C + [O]O; 245
- O-H: C=C(C)C(C)O[O] + [H]; 359
- C-H: [CH2]C(=C)C(C)OO + [H]; 368
- C-C: C=[C]C(C)OO + [CH3]; 420
- C-H: [CH2]C(OO)C(=C)C + [H]; 430
- C-H: [CH]=C(C)C(C)OO + [H]; 468

### O=C=C(CC1CCC1)C(=O)O

- C-C: [CH2]C(=C=O)C(=O)O + [CH]1CCC1; 348
- C-H: O=C=C([CH]C1CCC1)C(=O)O + [H]; 387
- C-C: O=C=[C]CC1CCC1 + O=[C]O; 411
- C-C: O=C=[C]C(=O)O + [CH2]C1CCC1; 411
- C-H: O=C=C(C[C]1CCC1)C(=O)O + [H]; 413
- C-H: O=C=C(CC1C[CH]C1)C(=O)O + [H]; 418
- C-H: O=C=C(CC1[CH]CC1)C(=O)O + [H]; 419
- C-O: O=[C]C(=C=O)CC1CCC1 + [OH]; 454
- O-H: [O]C(=O)C(=C=O)CC1CCC1 + [H]; 465